## Tautomers, computed (gas phase, 298.15 K, ±1.2 to 3 kJ/mol)

tautomer A: tautomer B, ΔH (A to B) (kJ/mol), ΔG (A to B) (kJ/mol)
CC=CC(C)=S: C=CCC(C)=S, 27.6, 26.5
C=CCC(=C)S: C=CCC(C)=S, -7.9, -9.0
C=CC=C(C)S: C=CCC(C)=S, 16.6, 18.3
C=C(S)C=CC: C=CCC(C)=S, 11.5, 11.0
C=CCC=C(S)C(=N)O: C=CCCC(=S)C(N)=O, -50.1, -50.4
C=CCCC(=S)C(=N)O: C=CCCC(=S)C(N)=O, -46.3, -48.3
C=CCC=C(S)C(N)=O: C=CCCC(=S)C(N)=O, 1.5, 2.5
C=CCCC(S)=CCO: C=CCCC(=S)CCO, -11.7, -7.0
C=CCC=C(S)CCO: C=CCCC(=S)CCO, -6.3, -1.6
C=CCC=CS: C=CCCC=S, 6.2, 4.2
CC#CC(S)=COc1ccccc1: CC#CC(=S)COc1ccccc1, 10.7, 13.4
CC#CC(S)=Cc1ccc(OC)cc1: CC#CC(=S)Cc1ccc(OC)cc1, 5.9, 6.5
CC#CC=C(S)C1CCC1: CC#CCC(=S)C1CCC1, 18.4, 18.6
CC#CCC(S)=C1CCC1: CC#CCC(=S)C1CCC1, -1.3, 0.7
CC#CC=C(S)OC: CC#CCC(=S)OC, -31.0, -30.5
C=C(O)OC(S)=CC#CC: CC#CCC(=S)OC(C)=O, -103.4, -102.6
C=C(O)OC(=S)CC#CC: CC#CCC(=S)OC(C)=O, -80.7, -83.8
CC#CC=C(S)OC(C)=O: CC#CCC(=S)OC(C)=O, -2.6, 0.3
CC#CC=C(O)S: CC#CCC(O)=S, -21.7, -20.1
CC#CCC(=O)S: CC#CCC(O)=S, 24.0, 25.5
C=C(O)C(=S)Cc1ccc([N+](=O)[O-])cc1: CC(=O)C(=S)Cc1ccc([N+](=O)[O-])cc1, -23.0, -27.2
CC(=O)C(S)=Cc1ccc([N+](=O)[O-])cc1: CC(=O)C(=S)Cc1ccc([N+](=O)[O-])cc1, 11.8, 12.4
C=C(O)C(S)=Cc1ccc([N+](=O)[O-])cc1: CC(=O)C(=S)Cc1ccc([N+](=O)[O-])cc1, -37.5, -39.1
CC(=O)CC(=S)C=C(O)O: CC(=O)CC(=S)CC(=O)O, -14.1, -17.8
CC(O)=CC(=S)C=C(O)O: CC(=O)CC(=S)CC(=O)O, -8.1, -15.3
C=C(O)C=C(S)CC(=O)O: CC(=O)CC(=S)CC(=O)O, -42.7, -47.1